Proton affinities (computed, gas phase, 298.15 K, ±2 kJ/mol)

C=C(C)C(=C)C=CB(O)O

ion formed	atom	proton affinity (kJ/mol)
C=C(C)C(=C)C=CB(O)[OH2+]	O	787.2

O=C(C=C[SiH3])Cc1ccc(F)cc1

ion formed	atom	proton affinity (kJ/mol)
[OH+]=C(C=C[SiH3])Cc1ccc(F)cc1	O	858.2

CC(C)(C)C1CCN(O)C(=O)C1

ion formed	atom	proton affinity (kJ/mol)
CC(C)(C)C1CCN(O)C(=[OH+])C1	O	904.8

C=CC(O)S

ion formed	atom	proton affinity (kJ/mol)
C=CC(O)[SH2+]	S	788.5
C=CC([OH2+])S	O	768.4